Conformers (calculated, gas phase, atoms numbered as in the SMILES, hydrogens last, machine-learned potential, ±0.1 kcal/mol):

CON(CCO)C(=O)O

conformer: shape | energy above the lowest (kcal/mol)
1: C1-O2-N3-C4 114°; O2-N3-C4-C5 61°; N3-C4-C5-O6 -72°; C4-C5-O6-H17 51°; O2-N3-C7-O8 -161°; hydrogen bond O6-H···O2 2.09 Å | 0.00
2: C1-O2-N3-C4 -99°; O2-N3-C4-C5 154°; N3-C4-C5-O6 88°; C4-C5-O6-H17 -54°; O2-N3-C7-O8 166°; hydrogen bond O6-H···O8 1.86 Å; hydrogen bond O9-H···O2 1.89 Å | 0.10
3: C1-O2-N3-C4 125°; O2-N3-C4-C5 62°; N3-C4-C5-O6 -73°; C4-C5-O6-H17 49°; O2-N3-C7-O8 20°; hydrogen bond O6-H···O2 2.09 Å | 0.63
4: C1-O2-N3-C4 99°; O2-N3-C4-C5 59°; N3-C4-C5-O6 -74°; C4-C5-O6-H17 56°; O2-N3-C7-O8 -164°; hydrogen bond O6-H···O2 2.14 Å; hydrogen bond O9-H···O2 1.91 Å | 0.97
5: C1-O2-N3-C4 113°; O2-N3-C4-C5 68°; N3-C4-C5-O6 -175°; C4-C5-O6-H17 -174°; O2-N3-C7-O8 -160° | 1.71

COC(=O)C[C@@H](CC=O)NC(C)=O

1: C1-O2-C3-O4 1°; O2-C3-C5-C6 173°; C3-C5-C6-C7 66°; C5-C6-C7-C8 67°; C6-C7-C8-O9 7°; hydrogen bond N10-H···O9 2.21 Å | 0.00
2: C1-O2-C3-O4 0°; O2-C3-C5-C6 -180°; C3-C5-C6-C7 65°; C5-C6-C7-C8 65°; C6-C7-C8-O9 2° | 0.36
3: C1-O2-C3-O4 -1°; O2-C3-C5-C6 166°; C3-C5-C6-C7 -63°; C5-C6-C7-C8 -176°; C6-C7-C8-O9 -135° | 0.80
4: C1-O2-C3-O4 1°; O2-C3-C5-C6 -86°; C3-C5-C6-C7 -60°; C5-C6-C7-C8 -67°; C6-C7-C8-O9 -3° | 1.13
5: C1-O2-C3-O4 1°; O2-C3-C5-C6 -177°; C3-C5-C6-C7 69°; C5-C6-C7-C8 -178°; C6-C7-C8-O9 -91° | 1.21

CC(=O)[C@@H]1CC[C@@H](Cl)C[C@@H]2O[C@@]2(C=O)N1

1: C1-C2-C4-C5 -83°; O11-C12-C13-O14 150° | 0.00
2: C1-C2-C4-C5 -166°; O11-C12-C13-O14 145° | 1.72
3: C1-C2-C4-C5 99°; O11-C12-C13-O14 146° | 1.92
4: C1-C2-C4-C5 -80°; O11-C12-C13-O14 -86°; hydrogen bond N15-H···O3 2.13 Å | 3.78